Enthalpies of isomers (calculated, gas phase, 298.15 K, ±0.2 kcal/mol)

C9H12FN:

| isomer | ΔH relative to the lowest isomer listed (kcal/mol) |
| --- | --- |
| C=C[C@@H](CF)C[C@H](C#N)C=C | 1.4 |
| C=C[C@@H](CF)C[C@@H](C#N)C=C | 0.0 |

C12H13BrO:

| isomer | ΔH relative to the lowest isomer listed (kcal/mol) |
| --- | --- |
| C=C[C@@H](O/C=C/Br)c1ccc(C)cc1 | 0.5 |
| C=C[C@@H](O/C=C\Br)c1ccc(C)cc1 | 0.0 |